**Bond strengths (calculated, isolated molecules, 298.15 K, machine-learned potential, ±2 kJ/mol)**

COC(F)CCC(C)=O:

{"bond": "C-O", "radicals_formed": "methyl radical, [CH3] + CC(=O)CCC([O])F", "bond_dissociation_enthalpy_kj_per_mol": 348}
{"bond": "C-C", "radicals_formed": "[CH2]CC(F)OC + acetyl radical, C[C]=O", "bond_dissociation_enthalpy_kj_per_mol": 354}
{"bond": "C-C", "radicals_formed": "COC(F)CC[C]=O + methyl radical, [CH3]", "bond_dissociation_enthalpy_kj_per_mol": 357}
{"bond": "C-C", "radicals_formed": "[CH2]C(F)OC + [CH2]C(C)=O", "bond_dissociation_enthalpy_kj_per_mol": 364}
{"bond": "C-H", "radicals_formed": "COC(F)C[CH]C(C)=O + hydrogen atom, [H]", "bond_dissociation_enthalpy_kj_per_mol": 389}
{"bond": "C-C", "radicals_formed": "CO[CH]F + [CH2]CC(C)=O", "bond_dissociation_enthalpy_kj_per_mol": 392}
{"bond": "C-O", "radicals_formed": "methoxy radical, C[O] + CC(=O)CC[CH]F", "bond_dissociation_enthalpy_kj_per_mol": 402}
{"bond": "C-H", "radicals_formed": "[CH2]C(=O)CCC(F)OC + hydrogen atom, [H]", "bond_dissociation_enthalpy_kj_per_mol": 404}
{"bond": "C-H", "radicals_formed": "[CH2]OC(F)CCC(C)=O + hydrogen atom, [H]", "bond_dissociation_enthalpy_kj_per_mol": 411}
{"bond": "C-H", "radicals_formed": "CO[C](F)CCC(C)=O + hydrogen atom, [H]", "bond_dissociation_enthalpy_kj_per_mol": 415}
{"bond": "C-H", "radicals_formed": "COC(F)[CH]CC(C)=O + hydrogen atom, [H]", "bond_dissociation_enthalpy_kj_per_mol": 425}
{"bond": "C-F", "radicals_formed": "CO[CH]CCC(C)=O + fluorine atom, [F]", "bond_dissociation_enthalpy_kj_per_mol": 497}

COCC(C)F:

{"bond": "C-O", "radicals_formed": "methyl radical, [CH3] + CC(F)C[O]", "bond_dissociation_enthalpy_kj_per_mol": 350}
{"bond": "C-O", "radicals_formed": "methoxy radical, C[O] + [CH2]C(C)F", "bond_dissociation_enthalpy_kj_per_mol": 360}
{"bond": "C-C", "radicals_formed": "[CH2]OC + C[CH]F", "bond_dissociation_enthalpy_kj_per_mol": 365}
{"bond": "C-C", "radicals_formed": "COC[CH]F + methyl radical, [CH3]", "bond_dissociation_enthalpy_kj_per_mol": 389}
{"bond": "C-H", "radicals_formed": "CO[CH]C(C)F + hydrogen atom, [H]", "bond_dissociation_enthalpy_kj_per_mol": 395}
{"bond": "C-H", "radicals_formed": "[CH2]OCC(C)F + hydrogen atom, [H]", "bond_dissociation_enthalpy_kj_per_mol": 404}
{"bond": "C-H", "radicals_formed": "COC[C](C)F + hydrogen atom, [H]", "bond_dissociation_enthalpy_kj_per_mol": 412}
{"bond": "C-H", "radicals_formed": "[CH2]C(F)COC + hydrogen atom, [H]", "bond_dissociation_enthalpy_kj_per_mol": 432}
{"bond": "C-F", "radicals_formed": "C[CH]COC + fluorine atom, [F]", "bond_dissociation_enthalpy_kj_per_mol": 480}

COCC(F)C1CO1:

{"bond": "C-O", "radicals_formed": "methyl radical, [CH3] + [O]CC(F)C1CO1", "bond_dissociation_enthalpy_kj_per_mol": 351}
{"bond": "C-O", "radicals_formed": "methoxy radical, C[O] + [CH2]C(F)C1CO1", "bond_dissociation_enthalpy_kj_per_mol": 359}
{"bond": "C-C", "radicals_formed": "[CH2]OC + F[CH]C1CO1", "bond_dissociation_enthalpy_kj_per_mol": 360}
{"bond": "C-H", "radicals_formed": "CO[CH]C(F)C1CO1 + hydrogen atom, [H]", "bond_dissociation_enthalpy_kj_per_mol": 396}
{"bond": "C-H", "radicals_formed": "[CH2]OCC(F)C1CO1 + hydrogen atom, [H]", "bond_dissociation_enthalpy_kj_per_mol": 405}
{"bond": "C-C", "radicals_formed": "COC[CH]F + [CH]1CO1", "bond_dissociation_enthalpy_kj_per_mol": 405}
{"bond": "C-H", "radicals_formed": "COC[C](F)C1CO1 + hydrogen atom, [H]", "bond_dissociation_enthalpy_kj_per_mol": 408}
{"bond": "C-H", "radicals_formed": "COCC(F)[C]1CO1 + hydrogen atom, [H]", "bond_dissociation_enthalpy_kj_per_mol": 433}
{"bond": "C-H", "radicals_formed": "COCC(F)C1[CH]O1 + hydrogen atom, [H]", "bond_dissociation_enthalpy_kj_per_mol": 434}
{"bond": "C-F", "radicals_formed": "COC[CH]C1CO1 + fluorine atom, [F]", "bond_dissociation_enthalpy_kj_per_mol": 463}

COCC(F)CCC(=O)O:

{"bond": "C-O", "radicals_formed": "methyl radical, [CH3] + [O]CC(F)CCC(=O)O", "bond_dissociation_enthalpy_kj_per_mol": 351}
{"bond": "C-O", "radicals_formed": "methoxy radical, C[O] + [CH2]C(F)CCC(=O)O", "bond_dissociation_enthalpy_kj_per_mol": 359}
{"bond": "C-C", "radicals_formed": "[CH2]C(F)COC + [CH2]C(=O)O", "bond_dissociation_enthalpy_kj_per_mol": 368}
{"bond": "C-C", "radicals_formed": "[CH2]OC + O=C(O)CC[CH]F", "bond_dissociation_enthalpy_kj_per_mol": 369}
{"bond": "C-C", "radicals_formed": "COC[CH]F + [CH2]CC(=O)O", "bond_dissociation_enthalpy_kj_per_mol": 389}
{"bond": "C-C", "radicals_formed": "[CH2]CC(F)COC + O=[C]O", "bond_dissociation_enthalpy_kj_per_mol": 392}
{"bond": "C-H", "radicals_formed": "CO[CH]C(F)CCC(=O)O + hydrogen atom, [H]", "bond_dissociation_enthalpy_kj_per_mol": 395}
{"bond": "C-H", "radicals_formed": "COCC(F)C[CH]C(=O)O + hydrogen atom, [H]", "bond_dissociation_enthalpy_kj_per_mol": 397}
{"bond": "C-H", "radicals_formed": "[CH2]OCC(F)CCC(=O)O + hydrogen atom, [H]", "bond_dissociation_enthalpy_kj_per_mol": 406}
{"bond": "C-H", "radicals_formed": "COC[C](F)CCC(=O)O + hydrogen atom, [H]", "bond_dissociation_enthalpy_kj_per_mol": 411}
{"bond": "C-H", "radicals_formed": "COCC(F)[CH]CC(=O)O + hydrogen atom, [H]", "bond_dissociation_enthalpy_kj_per_mol": 421}
{"bond": "O-H", "radicals_formed": "COCC(F)CCC([O])=O + hydrogen atom, [H]", "bond_dissociation_enthalpy_kj_per_mol": 457}
{"bond": "C-O", "radicals_formed": "COCC(F)CC[C]=O + hydroxyl radical, [OH]", "bond_dissociation_enthalpy_kj_per_mol": 460}
{"bond": "C-F", "radicals_formed": "COC[CH]CCC(=O)O + fluorine atom, [F]", "bond_dissociation_enthalpy_kj_per_mol": 480}

COCC(F)Cc1ccco1:

{"bond": "C-C", "radicals_formed": "COC[CH]F + [CH2]c1ccco1", "bond_dissociation_enthalpy_kj_per_mol": 322}
{"bond": "C-O", "radicals_formed": "methyl radical, [CH3] + [O]CC(F)Cc1ccco1", "bond_dissociation_enthalpy_kj_per_mol": 350}
{"bond": "C-O", "radicals_formed": "methoxy radical, C[O] + [CH2]C(F)Cc1ccco1", "bond_dissociation_enthalpy_kj_per_mol": 358}
{"bond": "C-H", "radicals_formed": "COCC(F)[CH]c1ccco1 + hydrogen atom, [H]", "bond_dissociation_enthalpy_kj_per_mol": 362}
{"bond": "C-C", "radicals_formed": "[CH2]OC + F[CH]Cc1ccco1", "bond_dissociation_enthalpy_kj_per_mol": 371}
{"bond": "C-H", "radicals_formed": "CO[CH]C(F)Cc1ccco1 + hydrogen atom, [H]", "bond_dissociation_enthalpy_kj_per_mol": 394}
{"bond": "C-H", "radicals_formed": "[CH2]OCC(F)Cc1ccco1 + hydrogen atom, [H]", "bond_dissociation_enthalpy_kj_per_mol": 402}
{"bond": "C-H", "radicals_formed": "COC[C](F)Cc1ccco1 + hydrogen atom, [H]", "bond_dissociation_enthalpy_kj_per_mol": 414}
{"bond": "C-C", "radicals_formed": "[CH2]C(F)COC + [c]1ccco1", "bond_dissociation_enthalpy_kj_per_mol": 473}
{"bond": "C-F", "radicals_formed": "COC[CH]Cc1ccco1 + fluorine atom, [F]", "bond_dissociation_enthalpy_kj_per_mol": 478}
{"bond": "C-H", "radicals_formed": "COCC(F)Cc1c[c]co1 + hydrogen atom, [H]", "bond_dissociation_enthalpy_kj_per_mol": 499}
{"bond": "C-H", "radicals_formed": "COCC(F)Cc1cc[c]o1 + hydrogen atom, [H]", "bond_dissociation_enthalpy_kj_per_mol": 501}
{"bond": "C-H", "radicals_formed": "COCC(F)Cc1[c]cco1 + hydrogen atom, [H]", "bond_dissociation_enthalpy_kj_per_mol": 503}

COCCC(F)c1ccc(OC)cc1:

{"bond": "C-O", "radicals_formed": "COCCC(F)c1ccc([O])cc1 + methyl radical, [CH3]", "bond_dissociation_enthalpy_kj_per_mol": 271}
{"bond": "C-C", "radicals_formed": "[CH2]COC + COc1ccc([CH]F)cc1", "bond_dissociation_enthalpy_kj_per_mol": 341}
{"bond": "C-O", "radicals_formed": "methyl radical, [CH3] + COc1ccc(C(F)CC[O])cc1", "bond_dissociation_enthalpy_kj_per_mol": 353}
{"bond": "C-O", "radicals_formed": "methoxy radical, C[O] + [CH2]CC(F)c1ccc(OC)cc1", "bond_dissociation_enthalpy_kj_per_mol": 363}
{"bond": "C-H", "radicals_formed": "COCC[C](F)c1ccc(OC)cc1 + hydrogen atom, [H]", "bond_dissociation_enthalpy_kj_per_mol": 370}
{"bond": "C-C", "radicals_formed": "[CH2]OC + [CH2]C(F)c1ccc(OC)cc1", "bond_dissociation_enthalpy_kj_per_mol": 374}
{"bond": "C-H", "radicals_formed": "CO[CH]CC(F)c1ccc(OC)cc1 + hydrogen atom, [H]", "bond_dissociation_enthalpy_kj_per_mol": 399}
{"bond": "C-H", "radicals_formed": "[CH2]OCCC(F)c1ccc(OC)cc1 + hydrogen atom, [H]", "bond_dissociation_enthalpy_kj_per_mol": 403}
{"bond": "C-H", "radicals_formed": "[CH2]Oc1ccc(C(F)CCOC)cc1 + hydrogen atom, [H]", "bond_dissociation_enthalpy_kj_per_mol": 408}
{"bond": "C-H", "radicals_formed": "COC[CH]C(F)c1ccc(OC)cc1 + hydrogen atom, [H]", "bond_dissociation_enthalpy_kj_per_mol": 426}
{"bond": "C-O", "radicals_formed": "COCCC(F)c1cc[c]cc1 + methoxy radical, C[O]", "bond_dissociation_enthalpy_kj_per_mol": 427}
{"bond": "C-F", "radicals_formed": "COCC[CH]c1ccc(OC)cc1 + fluorine atom, [F]", "bond_dissociation_enthalpy_kj_per_mol": 432}
{"bond": "C-C", "radicals_formed": "COCC[CH]F + COc1cc[c]cc1", "bond_dissociation_enthalpy_kj_per_mol": 441}
{"bond": "C-H", "radicals_formed": "COCCC(F)c1c[c]c(OC)cc1 + hydrogen atom, [H]", "bond_dissociation_enthalpy_kj_per_mol": 471}
{"bond": "C-H", "radicals_formed": "COCCC(F)c1[c]cc(OC)cc1 + hydrogen atom, [H]", "bond_dissociation_enthalpy_kj_per_mol": 473}